Reaction enthalpies from bond strengths (computed, isolated molecules, 298.15 K, bond dissociation enthalpies in kJ/mol, ±2 kJ/mol)

COC(=N)CC(C)(C)C + hydrogen sulfide (S) → CC(C)(C)S + COC(C)=N; broken C-C in COC(=N)CC(C)(C)C 337.2, S-H in hydrogen sulfide (S) 380.5; formed C-S in CC(C)(C)S 305.4, C-H in COC(C)=N 402.7; ΔH 717.7 - 708.1 = 9.6 kJ/mol

O=CC(=O)S + chlorine (ClCl) → hydrogen chloride (Cl) + O=C(S)C(=O)Cl; broken H-C in O=CC(=O)S 383.9, Cl-Cl in chlorine (ClCl) 242.0; formed H-Cl in hydrogen chloride (Cl) 431.1, C-Cl in O=C(S)C(=O)Cl 341.4; ΔH 625.9 - 772.5 = -146.6 kJ/mol

NCc1csc(CN)n1 + chloromethane (CCl) → Cc1nc(CN)cs1 + NCCl; broken C-C in NCc1csc(CN)n1 402.2, C-Cl in chloromethane (CCl) 349.7; formed C-C in Cc1nc(CN)cs1 436.3, C-Cl in NCCl 342.8; ΔH 751.9 - 779.1 = -27.2 kJ/mol

CSC(C)(C)CC(=O)O + hydrogen bromide (Br) → CC(C)(Br)CC(=O)O + methanethiol (CS); broken C-S in CSC(C)(C)CC(=O)O 290.7, Br-H in hydrogen bromide (Br) 364.7; formed C-Br in CC(C)(Br)CC(=O)O 290.4, S-H in methanethiol (CS) 360.3; ΔH 655.4 - 650.7 = 4.7 kJ/mol

CC(O)C(C)O + chlorine (ClCl) → CC(O)C(O)CCl + hydrogen chloride (Cl); broken C-H in CC(O)C(C)O 428.0, Cl-Cl in chlorine (ClCl) 242.0; formed C-Cl in CC(O)C(O)CCl 360.2, H-Cl in hydrogen chloride (Cl) 431.1; ΔH 670.0 - 791.3 = -121.3 kJ/mol

NCN1CCN(O)CC1 + hydrogen sulfide (S) → ON1CCN(S)CC1 + methylamine (CN); broken N-C in NCN1CCN(O)CC1 320.7, S-H in hydrogen sulfide (S) 380.5; formed N-S in ON1CCN(S)CC1 262.1, C-H in methylamine (CN) 387.8; ΔH 701.2 - 649.9 = 51.3 kJ/mol